Reaction energies, computed (isolated molecules, 298.15 K, machine-learned potential, ±3 kJ/mol)

reaction	type	heat of reaction (kJ/mol)
CN(C)C1CC(c2ccccc2)CCC1=O + CO → COC1(O)CCC(c2ccccc2)CC1N(C)C	addition of methanol to the carbonyl group	-53.2
CN(C)C1CCC(=O)C(C#N)C1 + [H][H] → CN(C)C1CCC(O)C(C#N)C1	hydrogenation of the C=O bond	-77.3
CN(C)C1CCC(=O)C(C(=O)O)C1 + CN → CN=C1CCC(N(C)C)CC1C(=O)O + O	imine formation with methylamine	-5.7